## Calculated enthalpies of homolysis (isolated molecules, 298.15 K, from a machine-learned potential, ±2 kJ/mol)

### CC(=O)C(O)Cc1ccc(Cl)cc1

| bond | radicals formed | enthalpy of homolysis (kJ/mol) |
| --- | --- | --- |
| C-C | CC(=O)[CH]O + [CH2]c1ccc(Cl)cc1 | 250 |
| C-H | CC(=O)[C](O)Cc1ccc(Cl)cc1 + [H] | 333 |
| C-C | C[C]=O + O[CH]Cc1ccc(Cl)cc1 | 341 |
| C-C | [CH3] + O=[C]C(O)Cc1ccc(Cl)cc1 | 366 |
| C-O | CC(=O)[CH]Cc1ccc(Cl)cc1 + [OH] | 372 |
| C-H | CC(=O)C(O)[CH]c1ccc(Cl)cc1 + [H] | 378 |
| C-H | [CH2]C(=O)C(O)Cc1ccc(Cl)cc1 + [H] | 403 |
| C-Cl | CC(=O)C(O)Cc1cc[c]cc1 + [Cl] | 406 |
| C-C | [CH2]C(O)C(C)=O + Clc1cc[c]cc1 | 436 |
| O-H | CC(=O)C([O])Cc1ccc(Cl)cc1 + [H] | 446 |
| C-H | CC(=O)C(O)Cc1[c]cc(Cl)cc1 + [H] | 468 |
| C-H | CC(=O)C(O)Cc1c[c]c(Cl)cc1 + [H] | 479 |

### CC(C)(C)CCN=[N+]=[N-]

| bond | radicals formed | enthalpy of homolysis (kJ/mol) |
| --- | --- | --- |
| C-N | [CH2]CC(C)(C)C + [N]=[N+]=[N-] | 300 |
| C-C | [CH2]C(C)(C)C + [CH2]N=[N+]=[N-] | 339 |
| C-C | [CH3] + C[C](C)CCN=[N+]=[N-] | 360 |
| C-C | C[C](C)C + [CH2]CN=[N+]=[N-] | 363 |
| C-H | CC(C)(C)C[CH]N=[N+]=[N-] + [H] | 372 |
| C-H | CC(C)(C)[CH]CN=[N+]=[N-] + [H] | 414 |
| C-H | [CH2]C(C)(C)CCN=[N+]=[N-] + [H] | 426 |

### Nn1ccc(=O)cc1

| bond | radicals formed | enthalpy of homolysis (kJ/mol) |
| --- | --- | --- |
| N-N | [NH2] + O=C1C=C[N]C=C1 | 233 |
| N-H | [NH]n1ccc(=O)cc1 + [H] | 347 |
| C-H | Nn1[c]cc(=O)cc1 + [H] | 467 |
| C-H | Nn1c[c]c(=O)cc1 + [H] | 483 |

### C=CC(CC(C=C)C(C)C)c1ccccc1

| bond | radicals formed | enthalpy of homolysis (kJ/mol) |
| --- | --- | --- |
| C-C | C=C[CH]c1ccccc1 + [CH2]C(C=C)C(C)C | 282 |
| C-C | C=C[CH]CC(C=C)c1ccccc1 + C[CH]C | 305 |
| C-C | [CH2]C(C=C)c1ccccc1 + C=C[CH]C(C)C | 315 |
| C-H | C=C[C](CC(C=C)C(C)C)c1ccccc1 + [H] | 332 |
| C-H | C=C[C](CC(C=C)c1ccccc1)C(C)C + [H] | 356 |
| C-C | C=CC([CH]C)CC(C=C)c1ccccc1 + [CH3] | 365 |
| C-C | C=C[CH]CC(C=C)C(C)C + [c]1ccccc1 | 369 |
| C-C | [CH]=C + C=CC(C[CH]c1ccccc1)C(C)C | 372 |
| C-H | C=CC(CC(C=C)c1ccccc1)[C](C)C + [H] | 401 |
| C-H | C=CC([CH]C(C=C)C(C)C)c1ccccc1 + [H] | 412 |
| C-C | C=CC(C[CH]C(C)C)c1ccccc1 + [CH]=C | 417 |
| C-H | [CH2]C(C)C(C=C)CC(C=C)c1ccccc1 + [H] | 424 |
| C-H | C=[C]C(CC(C=C)c1ccccc1)C(C)C + [H] | 448 |
| C-H | C=[C]C(CC(C=C)C(C)C)c1ccccc1 + [H] | 451 |
| C-H | [CH]=CC(CC(C=C)C(C)C)c1ccccc1 + [H] | 463 |
| C-H | [CH]=CC(CC(C=C)c1ccccc1)C(C)C + [H] | 465 |
| C-H | C=CC(CC(C=C)C(C)C)c1c[c]ccc1 + [H] | 470 |
| C-H | C=CC(CC(C=C)C(C)C)c1[c]cccc1 + [H] | 470 |
| C-H | C=CC(CC(C=C)C(C)C)c1cc[c]cc1 + [H] | 472 |